Calculated electron affinities of radicals (gas phase, 298.15 K, ±0.6 kcal/mol)

radical: anion; electron affinity (kcal/mol)
- CCc1cc(C[NH])cc(S(C)(=O)=O)n1: CCc1cc(C[NH-])cc(S(C)(=O)=O)n1; 37.2
- [CH2]S(=O)(=O)c1cc(CN)cc(CC)n1: [CH2-]S(=O)(=O)c1cc(CN)cc(CC)n1; 53.3